# Enthalpies of isomers (calculated, isolated molecules, 298.15 K)

## C7H13O2P (±0.2 kcal/mol)

isomer                enthalpy above the lowest of these (kcal/mol)
CC(=O)/C=C(\O)CP(C)C  0.0
CC(=O)/C=C(/O)CP(C)C  9.1

## C5H10BNO2 (±0.4 kcal/mol)

isomer             enthalpy above the lowest of these (kcal/mol)
N#CCCCCB(O)O       0.0
C=C(C)C/N=C/B(O)O  22.3

## C5H12BrNOSi (±0.19 kcal/mol)

isomer                  enthalpy above the lowest of these (kcal/mol)
C[Si](C)(C)/C(CBr)=N\O  0.0
C[Si](C)(C)/C(CBr)=N/O  0.9

## C12H22N4O3S (±0.3 kcal/mol)

isomer                                                   enthalpy above the lowest of these (kcal/mol)
CC(=O)N[C@@H]1S[C@@H](N[C@H]2CCCNC2)O[C@@H]2OCN[C@@H]21  0.0
CC(=O)N[C@@H]1S[C@@H](N[C@@H]2CCCNC2)O[C@H]2OCN[C@@H]21  7.8
CC(=O)N[C@@H]1S[C@@H](N[C@H]2CCCNC2)O[C@H]2OCN[C@@H]21   10.1
CC(=O)N[C@@H]1S[C@@H](N[C@@H]2CCCNC2)O[C@@H]2OCN[C@H]21  10.4

## C5H8F3N (±0.19 kcal/mol)

isomer            enthalpy above the lowest of these (kcal/mol)
C/N=C(\CCF)C(F)F  0.0
C/N=C(/CCF)C(F)F  2.8

## C11H17F3 (±0.6 kcal/mol)

isomer                                    enthalpy above the lowest of these (kcal/mol)
FC(F)(F)[C@@H]1CC[C@H]2CCCC[C@@H]2C1      0.0
FC(F)(F)[C@@H]1CCC[C@@H]2CCC[C@@H]2C1     11.4
FC(F)(F)[C@@H]1CCCC[C@@H]2CCC[C@H]21      13.3
CC(C)(C)[C@@H]1C=CCC[C@H]1C(F)(F)F        21.5
C[C@@H]1CC[C@@H](C(F)(F)F)[C@H](C2CC2)C1  27.4

## C10H14O3 (±0.2 kcal/mol)

isomer                       enthalpy above the lowest of these (kcal/mol)
C=C/C=C(/C(=O)OC(C)=O)C(C)C  0.0
C=C/C=C(\C(=O)OC(C)=O)C(C)C  1.1

## C15H16N4O2 (±0.3 kcal/mol)

isomer                                      enthalpy above the lowest of these (kcal/mol)
O=C(C[C@@H]1CC[C@H](Oc2ccnnn2)N1)c1ccccc1   0.0
O=C(C[C@@H]1CC[C@@H](Oc2ccnnn2)N1)c1ccccc1  0.1